Conformers (computed, isolated molecules, atoms numbered as in the SMILES, hydrogens last, from a machine-learned potential, ±0.4 kJ/mol)

**CC(=O)c1cc(Br)cc2c1N[C@@H](S(N)(=O)=O)N2**

| conformer | shape | ΔE (kJ/mol) |
| --- | --- | --- |
| 1 | C1-C2-C4-C5 -4°; N11-C12-S13-N14 52°; C12-S13-N14-H25 -109°; hydrogen bond N11-H···O3 2.12 Å | 0.00 |
| 2 | C1-C2-C4-C5 -5°; N11-C12-S13-N14 48°; C12-S13-N14-H25 -68°; hydrogen bond N11-H···O3 2.12 Å | 0.65 |
| 3 | C1-C2-C4-C5 3°; N11-C12-S13-N14 57°; C12-S13-N14-H25 63°; hydrogen bond N11-H···O3 2.13 Å | 3.04 |
| 4 | C1-C2-C4-C5 -1°; N11-C12-S13-N14 176°; C12-S13-N14-H25 -128°; hydrogen bond N11-H···O3 2.12 Å | 7.41 |

**CC(=O)c1cc(Br)cc2cnc3c(c12)NCC[C@@H](NO)C3**

| conformer | shape | ΔE (kJ/mol) |
| --- | --- | --- |
| 1 | C1-C2-C4-C5 35°; C17-C18-N19-O20 -175°; C18-N19-O20-H35 -95°; hydrogen bond N15-H···O3 1.86 Å; hydrogen bond O20-H···N11 2.24 Å | 0.00 |
| 2 | C1-C2-C4-C5 84°; C17-C18-N19-O20 -175°; C18-N19-O20-H35 -98° | 2.95 |
| 3 | C1-C2-C4-C5 66°; C17-C18-N19-O20 -161°; C18-N19-O20-H35 -125°; hydrogen bond N15-H···O3 2.07 Å | 7.23 |
| 4 | C1-C2-C4-C5 -91°; C17-C18-N19-O20 180°; C18-N19-O20-H35 123°; hydrogen bond N15-H···O3 2.27 Å | 9.13 |
| 5 | C1-C2-C4-C5 41°; C17-C18-N19-O20 -49°; C18-N19-O20-H35 -125°; hydrogen bond N15-H···O3 1.83 Å | 10.11 |

**CC(=O)c1cc(C#N)c(C(=O)N[C@@]23CCS[C@@H]2O3)cc1F**

| conformer | shape | ΔE (kJ/mol) |
| --- | --- | --- |
| 1 | C1-C2-C4-C5 -178°; C6-C9-C10-O11 171°; C9-C10-N12-C13 174°; C10-N12-C13-C14 60°; hydrogen bond N12-H···N8 2.25 Å | 0.00 |
| 2 | C1-C2-C4-C5 175°; C6-C9-C10-O11 -123°; C9-C10-N12-C13 20°; C10-N12-C13-C14 -139° | 10.43 |
| 3 | C1-C2-C4-C5 -178°; C6-C9-C10-O11 180°; C9-C10-N12-C13 -179°; C10-N12-C13-C14 -63°; hydrogen bond N12-H···N8 2.28 Å | 12.38 |
| 4 | C1-C2-C4-C5 -168°; C6-C9-C10-O11 46°; C9-C10-N12-C13 178°; C10-N12-C13-C14 -67° | 13.10 |

**CC(=O)c1cc(C#N)cc2cc([P@@](C)CP(C)C)ccc12**

| conformer | shape | ΔE (kJ/mol) |
| --- | --- | --- |
| 1 | C1-C2-C4-C5 24°; C11-C12-P13-C14 -7°; C12-P13-C15-P16 -48°; P13-C15-P16-C17 -166° | 0.00 |
| 2 | C1-C2-C4-C5 21°; C11-C12-P13-C14 134°; C12-P13-C15-P16 -179°; P13-C15-P16-C17 -176° | 2.09 |
| 3 | C1-C2-C4-C5 20°; C11-C12-P13-C14 134°; C12-P13-C15-P16 76°; P13-C15-P16-C17 173° | 3.30 |
| 4 | C1-C2-C4-C5 24°; C11-C12-P13-C14 -41°; C12-P13-C15-P16 -178°; P13-C15-P16-C17 -177° | 5.41 |
| 5 | C1-C2-C4-C5 -22°; C11-C12-P13-C14 -58°; C12-P13-C15-P16 86°; P13-C15-P16-C17 60° | 8.05 |

**CC(=O)c1cc(C#N)ccc1/N=C\c1oncc1[C@@H](F)C(N)=O**

| conformer | shape | ΔE (kJ/mol) |
| --- | --- | --- |
| 1 | C1-C2-C4-C5 146°; C10-C11-N12-C13 63°; N12-C13-C14-O15 -96°; C17-C18-C19-F20 32°; C18-C19-C21-N22 -118°; hydrogen bond N22-H···O3 2.06 Å | 0.00 |
| 2 | C1-C2-C4-C5 160°; C10-C11-N12-C13 59°; N12-C13-C14-O15 -112°; C17-C18-C19-F20 74°; C18-C19-C21-N22 -147° | 7.57 |
| 3 | C1-C2-C4-C5 162°; C10-C11-N12-C13 -67°; N12-C13-C14-O15 -26°; C17-C18-C19-F20 -12°; C18-C19-C21-N22 -122° | 11.95 |
| 4 | C1-C2-C4-C5 -172°; C10-C11-N12-C13 -73°; N12-C13-C14-O15 -13°; C17-C18-C19-F20 -13°; C18-C19-C21-N22 -119° | 12.88 |
| 5 | C1-C2-C4-C5 -167°; C10-C11-N12-C13 -78°; N12-C13-C14-O15 -5°; C17-C18-C19-F20 -13°; C18-C19-C21-N22 -118° | 13.23 |

**CC(=O)c1cc(C(=O)NC2([Si](C)(C)C)CNC2)c[nH]1**

| conformer | shape | ΔE (kJ/mol) |
| --- | --- | --- |
| 1 | C1-C2-C4-C5 1°; C5-C6-C7-O8 179°; C6-C7-N9-C10 -177°; C7-N9-C10-Si11 84°; N9-C10-Si11-C12 -58° | 0.00 |
| 2 | C1-C2-C4-C5 0°; C5-C6-C7-O8 17°; C6-C7-N9-C10 176°; C7-N9-C10-Si11 65°; N9-C10-Si11-C12 14° | 1.00 |
| 3 | C1-C2-C4-C5 0°; C5-C6-C7-O8 -1°; C6-C7-N9-C10 -180°; C7-N9-C10-Si11 180°; N9-C10-Si11-C12 -180° | 2.60 |
| 4 | C1-C2-C4-C5 0°; C5-C6-C7-O8 172°; C6-C7-N9-C10 -175°; C7-N9-C10-Si11 -80°; N9-C10-Si11-C12 -72° | 5.59 |
| 5 | C1-C2-C4-C5 0°; C5-C6-C7-O8 7°; C6-C7-N9-C10 176°; C7-N9-C10-Si11 83°; N9-C10-Si11-C12 -62° | 8.40 |